Enthalpies of homolysis of CC(=N)OCC1CC1 (computed, isolated molecules, 298.15 K, ±0.02 eV):

{"bond": "C-C", "radicals_formed": "methyl radical ([CH3]) + N=[C]OCC1CC1", "enthalpy_of_homolysis_ev": 4.112}
{"bond": "C-O", "radicals_formed": "C[C]=N + [O]CC1CC1", "enthalpy_of_homolysis_ev": 4.232}
{"bond": "C-O", "radicals_formed": "CC(=N)[O] + [CH2]C1CC1", "enthalpy_of_homolysis_ev": 3.362}
{"bond": "C-C", "radicals_formed": "[CH2]OC(C)=N + [CH]1CC1", "enthalpy_of_homolysis_ev": 4.266}
{"bond": "C-H", "radicals_formed": "[CH2]C(=N)OCC1CC1 + hydrogen atom ([H])", "enthalpy_of_homolysis_ev": 4.184}
{"bond": "N-H", "radicals_formed": "CC(=[N])OCC1CC1 + hydrogen atom ([H])", "enthalpy_of_homolysis_ev": 4.246}
{"bond": "C-H", "radicals_formed": "CC(=N)O[CH]C1CC1 + hydrogen atom ([H])", "enthalpy_of_homolysis_ev": 4.172}
{"bond": "C-H", "radicals_formed": "CC(=N)OC[C]1CC1 + hydrogen atom ([H])", "enthalpy_of_homolysis_ev": 4.669}
{"bond": "C-H", "radicals_formed": "CC(=N)OCC1[CH]C1 + hydrogen atom ([H])", "enthalpy_of_homolysis_ev": 4.728}